## Reaction thermochemistry (computed, isolated molecules, 298.15 K, ±0.7 kcal/mol)

reaction	ΔH (kcal/mol)
CSC1CCCCC1S(C)=O + O = CSC1CCCCC1SC + OO	53.8
CSC1CCC(Cl)CC1SC + Cl = CSC1CCCCC1SC + ClCl	32.0
CSC1CCCCC1(Cl)SC + Cl = CSC1CCCCC1SC + ClCl	31.1
CC(C#N)COc1ccccc1 + O=C=O = N#CC(COc1ccccc1)CC(=O)O	7.8
N#CC(COc1ccccc1[N+](=O)[O-])CC(=O)O + O = N#CC(COc1ccccc1)CC(=O)O + O[N+](=O)[O-]	25.6
N#CC(Cl)(COc1ccccc1)CC(=O)O + Cl = N#CC(COc1ccccc1)CC(=O)O + ClCl	23.2
CC(C#N)CC(=O)O + COc1ccccc1 = N#CC(COc1ccccc1)CC(=O)O + C	-4.4
CC1CCCCS1 + CO = OCC1CCCCS1 + C	-5.9
OCC1CCCC(Cl)S1 + Cl = OCC1CCCCS1 + ClCl	28.1
O=CC1CCCCS1 + [H][H] = OCC1CCCCS1	-17.7
C=C1CCCCS1 + O = OCC1CCCCS1	-7.6